Proton affinities, calculated (isolated molecules, 298.15 K, ±0.02 eV)

C#Cc1ccc(SC)[nH]1:

ion formed: atom | proton affinity (eV)
C#Cc1ccc([SH+]C)[nH]1: S | 8.609

O=C(C[SiH3])SCF:

[OH+]=C(C[SiH3])SCF: O | 8.507

CC(CCN(C)C)C(F)(F)F:

CC(CC[NH+](C)C)C(F)(F)F: N | 9.915

CSC(=S)Cc1ccccc1:

CSC(=[SH+])Cc1ccccc1: S | 9.182
C[SH+]C(=S)Cc1ccccc1: S | 8.308

N#Cc1ccc(COC(=N)CO)cc1:

N#Cc1ccc(COC(=[NH2+])CO)cc1: N | 9.666
N=C(CO)OCc1ccc(C#[NH+])cc1: N | 8.608
N#Cc1ccc(C[OH+]C(=N)CO)cc1: O | 8.084

COCC1CCCO1:

COCC1CCC[OH+]1: O | 9.075
C[OH+]CC1CCCO1: O | 8.970

C=CCC(=O)C(=O)O:

C=CCC(=O)C(O)=[OH+]: O | 8.139
C=CCC(=[OH+])C(=O)O: O | 8.125
C=CCC(=O)C(=O)[OH2+]: O | 7.311

C=NOC(=O)CC(C)C:

C=NOC(=[OH+])CC(C)C: O | 8.941
C=[NH+]OC(=O)CC(C)C: N | 8.906

CS(=O)(=O)N1CCN(Cc2ccccc2)CC1:

CS(=O)(=[OH+])N1CCN(Cc2ccccc2)CC1: O | 8.625